**Conformers, computed (gas phase, atoms numbered as in the SMILES, hydrogens last, machine-learned potential, ±0.1 kcal/mol)**

**NC[C@H]1SCC[C@@H]([C@H](O)c2cnnnc2C=O)[C@@H]1Cl**

conformer: shape | energy above the lowest (kcal/mol)
1: H20-N1-C2-C3 63°; N1-C2-C3-S4 63°; C6-C7-C8-O9 52°; C7-C8-O9-H31 156°; C7-C8-C10-C11 -6°; C2 on C3 equatorial; C8 on C7 equatorial; Cl19 on C18 equatorial; hydrogen bond O9-H···O17 1.88 Å | 0.00
2: H20-N1-C2-C3 -179°; N1-C2-C3-S4 49°; C6-C7-C8-O9 71°; C7-C8-O9-H31 85°; C7-C8-C10-C11 105°; C2 on C3 equatorial; C8 on C7 equatorial; Cl19 on C18 equatorial | 0.25
3: H20-N1-C2-C3 -167°; N1-C2-C3-S4 139°; C6-C7-C8-O9 -20°; C7-C8-O9-H31 -61°; C7-C8-C10-C11 -121°; C2 on C3 equatorial; C8 on C7 equatorial; Cl19 on C18 equatorial; hydrogen bond O9-H···O17 1.95 Å | 2.11
4: H20-N1-C2-C3 -167°; N1-C2-C3-S4 -68°; C6-C7-C8-O9 63°; C7-C8-O9-H31 93°; C7-C8-C10-C11 105° | 3.48
5: H20-N1-C2-C3 63°; N1-C2-C3-S4 60°; C6-C7-C8-O9 49°; C7-C8-O9-H31 158°; C7-C8-C10-C11 -1°; hydrogen bond O9-H···O17 1.89 Å | 3.77

**N#CN1CCCCCC[C@H]1[C@H](O)[C@@H]1CCCSc2snnc21**

1: C9-C10-C11-O12 52°; C10-C11-O12-H37 -154°; C10-C11-C13-C14 -50°; hydrogen bond O12-H···N21 2.00 Å | 0.00
2: C9-C10-C11-O12 -56°; C10-C11-O12-H37 -77°; C10-C11-C13-C14 -163° | 1.91
3: C9-C10-C11-O12 54°; C10-C11-O12-H37 -154°; C10-C11-C13-C14 -50°; hydrogen bond O12-H···N21 1.99 Å | 2.40
4: C9-C10-C11-O12 61°; C10-C11-O12-H37 -158°; C10-C11-C13-C14 -49°; hydrogen bond O12-H···N21 2.02 Å | 3.56

**N#CN1CCCCCC[C@H]1[C@@H](O)[C@H]1CCCSc2snnc21**

1: C9-C10-C11-O12 62°; C10-C11-O12-H37 -167°; C10-C11-C13-C14 64°; hydrogen bond O12-H···N21 2.14 Å | 0.00
2: C9-C10-C11-O12 62°; C10-C11-O12-H37 80°; C10-C11-C13-C14 159°; hydrogen bond O12-H···N21 1.94 Å | 0.65
3: C9-C10-C11-O12 56°; C10-C11-O12-H37 -176°; C10-C11-C13-C14 57°; hydrogen bond O12-H···N21 1.88 Å | 1.83
4: C9-C10-C11-O12 -179°; C10-C11-O12-H37 62°; C10-C11-C13-C14 174°; hydrogen bond O12-H···N21 2.18 Å | 3.07
5: C9-C10-C11-O12 -60°; C10-C11-O12-H37 80°; C10-C11-C13-C14 159°; hydrogen bond O12-H···N21 1.99 Å | 3.52

**CC/C=C/OC(=O)[C@]12C[C@@H](F)[C@@H](Br)[C@H]1C2**

1: C1-C2-C3-C4 -118°; C3-C4-O5-C6 180°; C4-O5-C6-O7 0°; O5-C6-C8-C9 176° | 0.00
2: C1-C2-C3-C4 119°; C3-C4-O5-C6 180°; C4-O5-C6-O7 -1°; O5-C6-C8-C9 176° | 0.00
3: C1-C2-C3-C4 -2°; C3-C4-O5-C6 173°; C4-O5-C6-O7 -1°; O5-C6-C8-C9 174° | 0.23
4: C1-C2-C3-C4 -1°; C3-C4-O5-C6 173°; C4-O5-C6-O7 -1°; O5-C6-C8-C9 -7° | 0.41